Geometry, calculated (gas phase, Å, at the energy minimum)

O=C(O)O/C(=N\c1nnsc1F)c1snnc1NO, C6H3FN6O4S2

Rotational constants (GHz): 0.491, 0.228, 0.164

22
O=C(O)O/C(=N\c1nnsc1F)c1snnc1NO C6H3FN6O4S2
S -1.350 1.002 -2.827
C 0.769 -1.310 1.251
N -0.042 -0.383 0.632
N 2.121 -3.075 1.448
O 2.486 -0.152 -1.032
O 0.459 -0.994 -1.603
O -2.086 3.056 1.369
C 0.926 -1.325 2.616
H -1.228 1.264 1.381
N -2.566 2.491 -1.275
F 0.372 -0.483 3.460
H -3.027 3.165 1.533
C -1.072 0.739 -1.171
H 3.183 -1.754 -2.563
N 1.466 -2.321 0.645
S 1.940 -2.599 3.069
C -1.839 1.661 -0.476
N -2.399 2.262 -2.535
N -1.984 1.729 0.894
C -0.164 -0.237 -0.626
O 2.222 -1.815 -2.539
C 1.814 -0.921 -1.651

C#CCNC(=O)[C@H](N)N(C)C, C7H13N3O

Rotational constants (GHz): 1.701, 0.713, 0.599

24
C#CCNC(=O)[C@H](N)N(C)C C7H13N3O
H 2.867 0.812 -1.354
N 1.716 -1.673 0.564
C 2.559 1.049 -0.336
N 1.185 0.618 -0.128
N -1.202 -0.239 -1.068
H 3.254 0.572 0.366
H 0.817 2.043 1.345
H -4.127 1.717 1.693
H -3.041 -0.002 -2.014
H 1.074 -2.403 0.850
H -0.285 0.665 1.372
C 0.753 0.963 1.224
C -0.444 -1.171 -0.444
H -2.898 -1.380 -0.921
H 2.531 -2.112 0.164
O -0.876 -2.221 -0.001
H 1.435 -0.963 -1.403
H 1.368 0.478 1.988
H -0.753 0.658 -1.183
H 2.621 2.128 -0.201
C 1.048 -0.813 -0.390
C -3.711 1.136 0.908
C -3.245 0.465 0.023
C -2.646 -0.330 -1.054

CO[C@@H]1CC[C@H](CCc2ncnn2C=O)CC1, C12H19N3O2

Rotational constants (GHz): 0.687, 0.410, 0.353

36
CO[C@@H]1CC[C@H](CCc2ncnn2C=O)CC1 C12H19N3O2
H 0.293 -0.399 2.980
C 1.565 0.641 -0.591
H 1.253 2.359 0.624
H 0.768 -3.627 0.031
C -0.114 0.876 1.283
H -1.672 2.156 -2.446
H 1.914 -2.525 -0.744
C 1.718 -0.827 1.438
H 1.500 0.860 2.723
C -1.490 -1.697 -1.478
H 3.155 0.639 0.875
N -2.282 -0.662 -0.961
C 2.506 -0.079 0.367
H -4.725 0.228 0.769
H -0.536 0.818 -2.351
C -3.851 0.145 0.146
N -3.197 1.231 -0.367
H 2.413 -1.338 2.117
H 3.162 -0.760 -0.177
H -1.833 -2.661 -1.090
C 0.847 0.145 2.215
C -2.210 0.705 -1.053
O 0.837 -1.799 0.883
C 0.625 1.593 0.150
H 2.139 1.198 -1.335
H 0.985 -0.108 -1.133
C -1.155 1.485 -1.759
N -3.343 -1.018 -0.172
O -0.581 -1.539 -2.243
H 0.301 2.999 -1.434
H -0.710 1.599 1.844
C -0.307 2.343 -0.807
H -0.978 2.984 -0.231
H -0.807 0.138 0.882
H 2.309 -3.256 0.831
C 1.502 -2.847 0.215

CO[C@@H]1CC[C@@H](CCc2ncnn2C=O)CC1, C12H19N3O2

Rotational constants (GHz): 0.966, 0.221, 0.204

36
CO[C@@H]1CC[C@@H](CCc2ncnn2C=O)CC1 C12H19N3O2
H 1.626 0.868 -1.264
H 0.402 -1.922 -0.955
C 0.284 -0.249 2.951
H 1.870 1.172 -5.419
H 2.400 1.982 3.599
C -1.575 0.027 -1.035
C -0.975 0.885 -2.142
H -0.242 0.661 0.507
H 1.442 -1.106 0.208
C -1.720 0.606 4.234
C 1.526 1.361 3.514
H -0.665 1.854 -1.740
N 0.398 1.679 4.095
H 2.142 -0.590 -2.103
C -0.555 -0.290 0.057
H -1.517 -2.101 0.698
H 2.619 0.262 -4.097
H -0.857 -2.028 3.075
H 1.284 -0.457 -5.024
C -1.197 -1.153 1.138
H 0.559 -2.083 2.021
H -1.914 1.483 4.859
N 1.510 0.191 2.801
O -2.502 -0.273 4.001
C -0.287 -1.474 2.331
C 0.242 0.217 -2.749
O 0.735 1.084 -3.756
H -1.938 -0.915 -1.460
H -2.099 -0.662 1.508
N -0.414 0.639 3.732
H -2.442 0.528 -0.599
C 1.677 0.476 -4.608
C 1.277 -0.084 -1.673
C 0.683 -0.940 -0.557
H -0.067 -0.730 -3.220
H -1.707 1.079 -2.926

N#CCCC[C@H](Br)Cc1ccccc1, C12H14BrN

Rotational constants (GHz): 0.710, 0.330, 0.258

28
N#CCCC[C@H](Br)Cc1ccccc1 C12H14BrN
H -1.106 -0.515 0.061
H -2.348 -2.366 -0.874
H -1.273 -2.727 -3.034
C -0.173 1.482 1.935
H -0.524 4.533 0.502
C 0.848 3.012 -0.143
C -0.655 2.769 1.718
C -1.260 -2.438 -0.888
C 1.319 -0.461 1.317
C -0.754 -2.115 -2.297
Br 1.658 -3.138 0.414
C 1.330 1.729 0.081
C 0.810 -1.375 0.208
N -1.106 0.414 -2.885
H -1.029 -1.876 1.172
H -1.427 3.170 2.359
H 2.409 -0.480 1.314
H 0.987 -0.851 2.280
H 2.107 1.329 -0.559
H 1.246 3.601 -0.957
H -0.998 -3.473 -0.674
C 0.823 0.948 1.121
C -0.699 -1.521 0.193
H -0.574 0.886 2.745
C -0.951 -0.707 -2.646
H 0.308 -2.343 -2.384
C -0.147 3.536 0.676
H 1.179 -1.022 -0.753

[N-]=[N+]=N/C=C\CCO, C4H7N3O

Rotational constants (GHz): 8.518, 0.747, 0.723

15
[N-]=[N+]=N/C=C\CCO C4H7N3O
H 1.212 0.788 -1.119
H 0.367 0.579 1.924
O 0.800 2.391 1.003
C 0.404 0.158 -0.778
N -0.413 -3.202 -1.074
H -1.437 0.051 0.289
N -0.388 -4.300 -1.355
H 1.254 -1.542 -1.712
C 0.450 -1.132 -1.114
H -1.139 1.596 -0.509
H 1.193 2.726 1.810
H -0.948 1.772 1.938
N -0.561 -2.035 -0.698
C -0.668 0.785 0.052
C -0.125 1.365 1.344